Computed deprotonation enthalpies of N#CCC1C=CC=C1 (gas phase, 298.15 K, ±1.9 kJ/mol)

{"ion_formed": "N#C[CH-]C1C=CC=C1", "atom": "C", "deprotonation_enthalpy_kj_per_mol": 1551}